Calculated acidities (gas phase, 298.15 K, ±0.5 kcal/mol)

COc1cccc(NC(C)=O)n1:

ion formed	atom	deprotonation enthalpy (kcal/mol)
COc1cccc([N-]C(C)=O)n1	N	349.5
[CH2-]C(=O)Nc1cccc(OC)n1	C	364.6

COc1cccc(S(C)(=O)=O)n1:

ion formed	atom	deprotonation enthalpy (kcal/mol)
[CH2-]S(=O)(=O)c1cccc(OC)n1	C	362.7

CS(=O)(=O)c1cccc(-c2ccccc2)n1:

ion formed	atom	deprotonation enthalpy (kcal/mol)
[CH2-]S(=O)(=O)c1cccc(-c2ccccc2)n1	C	362.2

CS(=O)(=O)c1cccc(C#N)n1:

ion formed	atom	deprotonation enthalpy (kcal/mol)
[CH2-]S(=O)(=O)c1cccc(C#N)n1	C	354.6

CS(=O)(=O)c1cccc(C(=O)O)n1:

ion formed	atom	deprotonation enthalpy (kcal/mol)
CS(=O)(=O)c1cccc(C(=O)[O-])n1	O	331.8
[CH2-]S(=O)(=O)c1cccc(C(=O)O)n1	C	351.1

CS(=O)(=O)c1cccc(C=O)n1:

ion formed	atom	deprotonation enthalpy (kcal/mol)
[CH2-]S(=O)(=O)c1cccc(C=O)n1	C	357.1

CS(=O)(=O)c1cccc(Cl)n1:

ion formed	atom	deprotonation enthalpy (kcal/mol)
[CH2-]S(=O)(=O)c1cccc(Cl)n1	C	358.8

CS(=O)(=O)c1cccc(F)n1:

ion formed	atom	deprotonation enthalpy (kcal/mol)
[CH2-]S(=O)(=O)c1cccc(F)n1	C	359.4

CS(=O)(=O)c1cccc(N)n1:

ion formed	atom	deprotonation enthalpy (kcal/mol)
CS(=O)(=O)c1cccc([NH-])n1	N	347.7
[CH2-]S(=O)(=O)c1cccc(N)n1	C	365.6

CS(=O)(=O)c1cccc(O)n1:

ion formed	atom	deprotonation enthalpy (kcal/mol)
CS(=O)(=O)c1cccc([O-])n1	O	332.3
[CH2-]S(=O)(=O)c1cccc(O)n1	C	361.3

CS(=O)(=O)c1cccc(S(C)(=O)=O)n1:

ion formed	atom	deprotonation enthalpy (kcal/mol)
[CH2-]S(=O)(=O)c1cccc(S(C)(=O)=O)n1	C	353.6